**Conformers of O=[N+]([O-])C[C@@H](O)[C@@H](O)c1ccco1 (calculated, isolated molecules, atoms numbered as in the SMILES, hydrogens last, from a machine-learned potential, ±0.4 kJ/mol)**

| conformer | shape | energy above the lowest (kJ/mol) |
| --- | --- | --- |
| 1 | O1-N2-C4-C5 140°; N2-C4-C5-O6 70°; C4-C5-O6-H17 -53°; C4-C5-C7-O8 -63°; C5-C7-O8-H19 -52°; hydrogen bond O6-H···O3 2.01 Å | 0.0 |
| 2 | O1-N2-C4-C5 157°; N2-C4-C5-O6 73°; C4-C5-O6-H17 -65°; C4-C5-C7-O8 -178°; C5-C7-O8-H19 43°; hydrogen bond O6-H···O3 2.12 Å; hydrogen bond O8-H···O6 2.14 Å | 7.2 |
| 3 | O1-N2-C4-C5 108°; N2-C4-C5-O6 -66°; C4-C5-O6-H17 177°; C4-C5-C7-O8 46°; C5-C7-O8-H19 -83°; hydrogen bond O8-H···O3 2.12 Å | 8.1 |
| 4 | O1-N2-C4-C5 35°; N2-C4-C5-O6 -69°; C4-C5-O6-H17 55°; C4-C5-C7-O8 48°; C5-C7-O8-H19 167°; hydrogen bond O6-H···O1 2.04 Å | 8.3 |
| 5 | O1-N2-C4-C5 109°; N2-C4-C5-O6 173°; C4-C5-O6-H17 72°; C4-C5-C7-O8 179°; C5-C7-O8-H19 44° | 11.2 |